Calculated electron affinities of radicals (isolated molecules, 298.15 K, ±0.7 kcal/mol):

| radical | anion | electron affinity (kcal/mol) |
| --- | --- | --- |
| C#Cn1c(C(=O)OC(Cl)(CC)CC[NH])cnc1F | C#Cn1c(C(=O)OC(Cl)(CC)CC[NH-])cnc1F | 35.2 |
| [C]#Cn1c(C(=O)OC(Cl)(CC)CCN)cnc1F | [C-]#Cn1c(C(=O)OC(Cl)(CC)CCN)cnc1F | 89.0 |